**Computed acidities (gas phase, 298.15 K, from a machine-learned potential, ±1.8 kJ/mol)**

NC(=O)CCCCl

{"ion_formed": "[NH-]C(=O)CCCCl", "atom": "N", "deprotonation_enthalpy_kj_per_mol": 1487}
{"ion_formed": "NC(=O)[CH-]CCCl", "atom": "C", "deprotonation_enthalpy_kj_per_mol": 1533}

NC(=O)CCCl

{"ion_formed": "[NH-]C(=O)CCCl", "atom": "N", "deprotonation_enthalpy_kj_per_mol": 1479}